Calculated enthalpies of isomers (isolated molecules, 298.15 K, from a machine-learned potential, ±0.009 eV)

C8H9NO2S

{"isomer": "O=C(O)C[C@@H]1N[C@@H]1c1cccs1", "enthalpy_above_the_lowest_of_these_ev": 0.000}
{"isomer": "O=C(O)C[C@@H]1N[C@H]1c1cccs1", "enthalpy_above_the_lowest_of_these_ev": 0.029}

C6H9BrO2

{"isomer": "C=C[C@@H](OC)O/C=C\\Br", "enthalpy_above_the_lowest_of_these_ev": 0.000}
{"isomer": "C=C[C@@H](OC)O/C=C/Br", "enthalpy_above_the_lowest_of_these_ev": 0.064}

C11H16ClN3OS2

{"isomer": "C[C@@]1(N)S[C@@H]2CCC[C@]2(Cl)[C@@H]1OCc1cnsn1", "enthalpy_above_the_lowest_of_these_ev": 0.000}
{"isomer": "C[C@@]1(N)S[C@@H]2CCC[C@]2(Cl)[C@H]1OCc1cnsn1", "enthalpy_above_the_lowest_of_these_ev": 0.051}
{"isomer": "C[C@@]1(N)S[C@@H]2CCC[C@@]2(Cl)[C@H]1OCc1cnsn1", "enthalpy_above_the_lowest_of_these_ev": 0.365}
{"isomer": "C[C@@]1(N)S[C@@H]2CCC[C@@]2(Cl)[C@@H]1OCc1cnsn1", "enthalpy_above_the_lowest_of_these_ev": 0.374}

C4H6NP

{"isomer": "N#CC/C=C/P", "enthalpy_above_the_lowest_of_these_ev": 0.000}
{"isomer": "N#CC/C=C\\P", "enthalpy_above_the_lowest_of_these_ev": 0.045}

C4H5F3O3S

{"isomer": "C[S@@](=O)[C@@H]1O[C@H]1OC(F)(F)F", "enthalpy_above_the_lowest_of_these_ev": 0.000}
{"isomer": "C[S@@](=O)[C@H]1O[C@@H]1OC(F)(F)F", "enthalpy_above_the_lowest_of_these_ev": 0.063}
{"isomer": "C[S@@](=O)[C@H]1O[C@H]1OC(F)(F)F", "enthalpy_above_the_lowest_of_these_ev": 0.095}
{"isomer": "C[S@@](=O)[C@@H]1O[C@@H]1OC(F)(F)F", "enthalpy_above_the_lowest_of_these_ev": 0.125}

C6H8N2O2

{"isomer": "N#CC/C=C\\OCC(N)=O", "enthalpy_above_the_lowest_of_these_ev": 0.000}
{"isomer": "N#CC/C=C/OCC(N)=O", "enthalpy_above_the_lowest_of_these_ev": 0.055}